**Deprotonation enthalpies of NCNC(=O)Oc1ccnnn1, calculated (gas phase, 298.15 K, from a machine-learned potential, ±0.5 kcal/mol)**

ion formed	atom	deprotonation enthalpy (kcal/mol)
NC[N-]C(=O)Oc1ccnnn1	N	337.3